Conformers (calculated, gas phase, atoms numbered as in the SMILES, hydrogens last, ±0.4 kJ/mol):

NC[C@]1(/C=N\O)CC[C@@H](Cl)C1

conformer: shape | energy above the lowest (kJ/mol)
1: H12-N1-C2-C3 -169°; N1-C2-C3-C4 -60°; C2-C3-C4-N5 -66°; C4-N5-O6-H17 -178° | 0.00
2: H12-N1-C2-C3 -79°; N1-C2-C3-C4 177°; C2-C3-C4-N5 -70°; C4-N5-O6-H17 -179° | 0.68
3: H12-N1-C2-C3 77°; N1-C2-C3-C4 -52°; C2-C3-C4-N5 -64°; C4-N5-O6-H17 -178° | 2.58
4: H12-N1-C2-C3 -75°; N1-C2-C3-C4 60°; C2-C3-C4-N5 68°; C4-N5-O6-H17 178° | 3.78

COC(=O)[C@H]1CC[C@H](Cl)C1=O

1: C1-O2-C3-O4 -3°; O2-C3-C5-C6 154° | 0.00
2: C1-O2-C3-O4 -3°; O2-C3-C5-C6 147° | 2.93
3: C1-O2-C3-O4 2°; O2-C3-C5-C6 -59° | 4.22
4: C1-O2-C3-O4 2°; O2-C3-C5-C6 -65° | 6.76

C=C/C=C(/C(=O)CC(=O)O)c1ccccc1

1: C1-C2-C3-C4 -179°; C3-C4-C5-O6 11°; C4-C5-C7-C8 162°; C5-C7-C8-O9 -163°; C7-C8-O10-H23 -7°; hydrogen bond O10-H···O6 1.71 Å | 0.00
2: C1-C2-C3-C4 -177°; C3-C4-C5-O6 16°; C4-C5-C7-C8 -151°; C5-C7-C8-O9 153°; C7-C8-O10-H23 8°; hydrogen bond O10-H···O6 1.74 Å | 1.41
3: C1-C2-C3-C4 179°; C3-C4-C5-O6 -11°; C4-C5-C7-C8 -66°; C5-C7-C8-O9 -14°; C7-C8-O10-H23 178° | 1.79
4: C1-C2-C3-C4 179°; C3-C4-C5-O6 -5°; C4-C5-C7-C8 -176°; C5-C7-C8-O9 -97°; C7-C8-O10-H23 -176° | 4.31
5: C1-C2-C3-C4 180°; C3-C4-C5-O6 -2°; C4-C5-C7-C8 -179°; C5-C7-C8-O9 94°; C7-C8-O10-H23 176° | 4.48

C=C/C=C(\C(=O)CC(=O)O)c1ccccc1

1: C1-C2-C3-C4 179°; C3-C4-C5-O6 38°; C4-C5-C7-C8 150°; C5-C7-C8-O9 -154°; C7-C8-O10-H23 -9°; hydrogen bond O10-H···O6 1.75 Å | 0.00
2: C1-C2-C3-C4 179°; C3-C4-C5-O6 -32°; C4-C5-C7-C8 -55°; C5-C7-C8-O9 -14°; C7-C8-O10-H23 178° | 0.90
3: C1-C2-C3-C4 179°; C3-C4-C5-O6 -46°; C4-C5-C7-C8 -77°; C5-C7-C8-O9 -2°; C7-C8-O10-H23 179° | 2.51
4: C1-C2-C3-C4 180°; C3-C4-C5-O6 -52°; C4-C5-C7-C8 -56°; C5-C7-C8-O9 119°; C7-C8-O10-H23 178° | 3.59
5: C1-C2-C3-C4 179°; C3-C4-C5-O6 -29°; C4-C5-C7-C8 98°; C5-C7-C8-O9 -155°; C7-C8-O10-H23 177° | 8.29

CCN[C@]1(C#N)C[C@H]1S

1: C1-C2-N3-C4 178°; C2-N3-C4-C5 -57°; C7-C8-S9-H19 142° | 0.00
2: C1-C2-N3-C4 -67°; C2-N3-C4-C5 -49°; C7-C8-S9-H19 144° | 1.18
3: C1-C2-N3-C4 69°; C2-N3-C4-C5 54°; C7-C8-S9-H19 144° | 4.19
4: C1-C2-N3-C4 -68°; C2-N3-C4-C5 -51°; C7-C8-S9-H19 -75° | 4.76
5: C1-C2-N3-C4 -179°; C2-N3-C4-C5 60°; C7-C8-S9-H19 41° | 5.58

19
CCN[C@]1(C#N)C[C@H]1S conformer 1, 0.00 kJ/mol
C -1.5386 2.3190 0.5371
C -0.5506 1.3745 -0.1150
N -0.7438 0.0181 0.3960
C 0.1173 -0.9531 -0.2028
C 0.0610 -1.0838 -1.6481
N -0.0429 -1.1231 -2.8006
C 0.4151 -2.1845 0.6086
C 1.4663 -1.1227 0.4728
S 2.9247 -1.5478 -0.4423
H -1.3871 3.3362 0.1815
H -1.4257 2.3059 1.6194
H -2.5630 2.0323 0.2969
H -0.6509 1.4174 -1.2060
H 0.4719 1.6698 0.1267
H -1.7103 -0.2626 0.2798
H -0.1032 -2.2556 1.5518
H 0.5704 -3.1048 0.0665
H 1.5961 -0.4702 1.3235
H 3.0934 -0.3649 -1.0459

19
CCN[C@]1(C#N)C[C@H]1S conformer 2, 1.18 kJ/mol
C 0.8031 -0.6492 1.8507
C -0.4595 0.1856 1.7527
N -1.1813 -0.0677 0.5026
C -0.5050 0.3682 -0.6817
C 0.0212 1.7217 -0.6769
N 0.4182 2.8051 -0.5796
C -1.0178 -0.1842 -1.9842
C 0.2808 -0.6928 -1.4364
S 1.7481 -0.2949 -2.3489
H 0.5728 -1.7083 1.7471
H 1.2817 -0.4886 2.8151
H 1.5210 -0.3746 1.0782
H -0.2077 1.2466 1.8661
H -1.1397 -0.0781 2.5614
H -2.0949 0.3659 0.5404
H -1.8784 -0.8302 -1.9099
H -0.9727 0.4666 -2.8440
H 0.2503 -1.6593 -0.9567
H 2.5597 -0.1317 -1.2961

19
CCN[C@]1(C#N)C[C@H]1S conformer 3, 4.19 kJ/mol
C -0.1354 0.5927 -2.2951
C -0.2036 1.5094 -1.0888
N -0.7351 0.8243 0.0953
C 0.1287 -0.1790 0.6452
C 1.4837 0.2326 0.9659
N 2.5430 0.6452 1.1860
C -0.0856 -1.6023 0.1941
C -0.5428 -1.1873 1.5591
S 0.3074 -1.9020 2.9429
H -1.1126 0.1586 -2.5020
H 0.5778 -0.2154 -2.1425
H 0.1869 1.1560 -3.1692
H 0.7870 1.9375 -0.8954
H -0.8815 2.3368 -1.2941
H -0.9365 1.5095 0.8127
H 0.7855 -2.2378 0.1374
H -0.8402 -1.7402 -0.5634
H -1.6022 -1.0144 1.6764
H 0.2755 -0.8241 3.7357

19
CCN[C@]1(C#N)C[C@H]1S conformer 4, 4.76 kJ/mol
C 1.0821 -1.0335 1.6197
C 1.7457 0.0171 0.7495
N 0.7785 0.9986 0.2466
C -0.1645 0.4795 -0.6977
C 0.3819 -0.2705 -1.8166
N 0.9035 -0.8559 -2.6687
C -1.3969 1.3071 -0.9501
C -1.5091 0.0516 -0.1403
S -2.2741 -1.4076 -0.8098
H 0.3744 -1.6363 1.0517
H 0.5513 -0.5658 2.4476
H 1.8347 -1.7074 2.0257
H 2.2869 -0.4714 -0.0695
H 2.4742 0.5754 1.3354
H 1.2701 1.7762 -0.1753
H -1.4400 2.2462 -0.4196
H -1.8021 1.2896 -1.9498
H -1.5641 0.1718 0.9306
H -3.5327 -0.9651 -0.7094

Fc1ccc(CC[C@H](Br)Oc2ccccc2)cc1

1: C4-C5-C6-C7 -98°; C5-C6-C7-C8 56°; C6-C7-C8-Br9 -179°; C7-C8-O10-C11 -159°; C8-O10-C11-C12 170° | 0.00
2: C4-C5-C6-C7 -106°; C5-C6-C7-C8 56°; C6-C7-C8-Br9 -180°; C7-C8-O10-C11 -170°; C8-O10-C11-C12 -128° | 4.30
3: C4-C5-C6-C7 82°; C5-C6-C7-C8 179°; C6-C7-C8-Br9 -176°; C7-C8-O10-C11 -161°; C8-O10-C11-C12 -9° | 7.06
4: C4-C5-C6-C7 -66°; C5-C6-C7-C8 -65°; C6-C7-C8-Br9 -168°; C7-C8-O10-C11 -155°; C8-O10-C11-C12 -17° | 7.12